Effects of one substituent (computed, isolated molecules, 298.15 K, ±2 kJ/mol)

Bond dissociation enthalpy:

| substituent | molecule | product | bond dissociation enthalpy (kJ/mol) |
| --- | --- | --- | --- |
| carboxy | NCCNS(=O)(=O)c1cccc(C(=O)O)c1 | NCCNS(=O)(=O)c1[c]c(C(=O)O)ccc1 + [H] | 479 |
| acetamido | CC(=O)Nc1cccc(S(=O)(=O)NCCN)c1 | CC(=O)Nc1[c]c(S(=O)(=O)NCCN)ccc1 + [H] | 475 |
| chloro | NCCNS(=O)(=O)c1cccc(Cl)c1 | NCCNS(=O)(=O)c1[c]c(Cl)ccc1 + [H] | 485 |
| tert-butyl | CC(C)(C)c1cccc(S(=O)(=O)NCCN)c1 | CC(C)(C)c1[c]c(S(=O)(=O)NCCN)ccc1 + [H] | 472 |
| cyclopropyl | NCCNS(=O)(=O)c1cccc(C2CC2)c1 | NCCNS(=O)(=O)c1[c]c(C2CC2)ccc1 + [H] | 475 |
| ethynyl | C#Cc1cccc(S(=O)(=O)NCCN)c1 | C#Cc1[c]c(S(=O)(=O)NCCN)ccc1 + [H] | 483 |
| carbamoyl | NCCNS(=O)(=O)c1cccc(C(N)=O)c1 | NCCNS(=O)(=O)c1[c]c(C(N)=O)ccc1 + [H] | 471 |
| methylthio | CSc1cccc(S(=O)(=O)NCCN)c1 | CSc1[c]c(S(=O)(=O)NCCN)ccc1 + [H] | 476 |
| vinyl | C=Cc1cccc(S(=O)(=O)NCCN)c1 | C=Cc1[c]c(S(=O)(=O)NCCN)ccc1 + [H] | 475 |
| acetoxy | CC(=O)Oc1cccc(S(=O)(=O)NCCN)c1 | CC(=O)Oc1[c]c(S(=O)(=O)NCCN)ccc1 + [H] | 485 |
| methoxy | COc1cccc(S(=O)(=O)NCCN)c1 | COc1[c]c(S(=O)(=O)NCCN)ccc1 + [H] | 479 |
| aminomethyl | NCCNS(=O)(=O)c1cccc(CN)c1 | NCCNS(=O)(=O)c1[c]c(CN)ccc1 + [H] | 478 |
| bromo | NCCNS(=O)(=O)c1cccc(Br)c1 | NCCNS(=O)(=O)c1[c]c(Br)ccc1 + [H] | 483 |
| ethyl | CCc1cccc(S(=O)(=O)NCCN)c1 | CCc1[c]c(S(=O)(=O)NCCN)ccc1 + [H] | 476 |
| methoxycarbonyl | COC(=O)c1cccc(S(=O)(=O)NCCN)c1 | COC(=O)c1[c]c(S(=O)(=O)NCCN)ccc1 + [H] | 481 |
| fluoro | NCCNS(=O)(=O)c1cccc(F)c1 | NCCNS(=O)(=O)c1[c]c(F)ccc1 + [H] | 488 |
| hydroxy | NCCNS(=O)(=O)c1cccc(O)c1 | NCCNS(=O)(=O)c1[c]c(O)ccc1 + [H] | 481 |
| hydroxymethyl | NCCNS(=O)(=O)c1cccc(CO)c1 | NCCNS(=O)(=O)c1[c]c(CO)ccc1 + [H] | 477 |
| methyl | Cc1cccc(S(=O)(=O)NCCN)c1 | Cc1[c]c(S(=O)(=O)NCCN)ccc1 + [H] | 477 |
| cyano | N#Cc1cccc(S(=O)(=O)NCCN)c1 | N#Cc1[c]c(S(=O)(=O)NCCN)ccc1 + [H] | 484 |

| substituent | molecule | product | bond dissociation enthalpy (kJ/mol) |
| --- | --- | --- | --- |
| 2-furyl | O=[N+]([O-])C[SiH2]c1ccco1 | O=[N+]([O-])C[SiH]c1ccco1 + [H] | 383 |
| carboxymethyl | O=C(O)C[SiH2]C[N+](=O)[O-] | O=C(O)C[SiH]C[N+](=O)[O-] + [H] | 392 |
| H | O=[N+]([O-])C[SiH3] | O=[N+]([O-])C[SiH2] + [H] | 388 |
| formyl | O=C[SiH2]C[N+](=O)[O-] | O=C[SiH]C[N+](=O)[O-] + [H] | 378 |
| 4-methoxyphenyl | COc1ccc([SiH2]C[N+](=O)[O-])cc1 | COc1ccc([SiH]C[N+](=O)[O-])cc1 + [H] | 384 |
| cyanomethyl | N#CC[SiH2]C[N+](=O)[O-] | N#CC[SiH]C[N+](=O)[O-] + [H] | 393 |

Deprotonation enthalpy:

| substituent | molecule | product | deprotonation enthalpy (kJ/mol) |
| --- | --- | --- | --- |
| methylsulfonyl | C#CCC(C)CS(C)(=O)=O | C#CCC(C)[CH-]S(C)(=O)=O | 1520 |
| nitro | C#CCC(C)C[N+](=O)[O-] | C#CCC(C)[CH-][N+](=O)[O-] | 1469 |
| carbamoyl | C#CCC(C)CC(N)=O | C#CCC(C)[CH-]C(N)=O | 1547 |
| methoxycarbonyl | C#CCC(C)CC(=O)OC | C#CCC(C)[CH-]C(=O)OC | 1537 |
| carboxy | C#CCC(C)CC(=O)O | C#CCC(C)[CH-]C(=O)O | 1521 |
| acetyl | C#CCC(C)CC(C)=O | C#CCC(C)[CH-]C(C)=O | 1512 |
| cyano | C#CCC(C)CC#N | C#CCC(C)[CH-]C#N | 1548 |
| formyl | C#CCC(C)CC=O | C#CCC(C)[CH-]C=O | 1501 |